Computed isomers (isolated molecules, 298.15 K)

**C11H23BrN2O2S (±0.012 eV)**

| isomer | relative enthalpy (eV) |
| --- | --- |
| NC[C@H]1CCCCCC[C@@]1(Br)CCS(N)(=O)=O | 0.000 |
| NC[C@H]1CCCCCC[C@]1(Br)CCS(N)(=O)=O | 0.040 |

**C15H20N4OS2 (±0.014 eV)**

| isomer | relative enthalpy (eV) |
| --- | --- |
| O=C(N[C@]12CSCC[C@H]1N[C@@H]1CSCC[C@H]12)c1ccnnc1 | 0.000 |
| O=C(N[C@]12CSCC[C@H]1N[C@H]1CSCC[C@@H]12)c1ccnnc1 | 0.079 |
| O=C(N[C@]12CSCC[C@H]1N[C@@H]1CSCC[C@@H]12)c1ccnnc1 | 0.099 |
| O=C(N[C@]12CSCC[C@H]1N[C@H]1CSCC[C@H]12)c1ccnnc1 | 0.153 |

**C9H16N6O (±0.011 eV)**

| isomer | relative enthalpy (eV) |
| --- | --- |
| C1CN[C@]2(Nc3nnon3)CCNC[C@H]2C1 | 0.000 |
| C1CN[C@]2(Nc3nnon3)CCNC[C@@H]2C1 | 0.113 |

**C16H28N2O3S (±0.014 eV)**

| isomer | relative enthalpy (eV) |
| --- | --- |
| CC[C@]12OCC[C@H]1[C@H]([N+](=O)[O-])C[C@H](C[C@H]1CCCN1)[C@H]2SC | 0.000 |
| CC[C@]12OCC[C@H]1[C@@H]([N+](=O)[O-])C[C@@H](C[C@@H]1CCCN1)[C@H]2SC | 0.078 |
| CC[C@]12OCC[C@H]1[C@@H]([N+](=O)[O-])C[C@@H](C[C@H]1CCCN1)[C@@H]2SC | 0.106 |
| CC[C@]12OCC[C@H]1[C@@H]([N+](=O)[O-])C[C@H](C[C@H]1CCCN1)[C@@H]2SC | 0.193 |

**C15H16ClN5O2S (±0.015 eV)**

| isomer | relative enthalpy (eV) |
| --- | --- |
| CSc1cc(CN)nc(/N=N/c2ccc(Cl)c(O)c2)c1NC(C)=O | 0.000 |
| CSc1cc(CN)nc(/N=N\c2ccc(Cl)c(O)c2)c1NC(C)=O | 0.304 |

**C5H6O2S (±0.016 eV)**

| isomer | relative enthalpy (eV) |
| --- | --- |
| OCc1cscc1O | 0.000 |
| Cc1cc(S)oc1O | 0.281 |
| COc1cscc1O | 0.429 |
| OCc1ccc(S)o1 | 0.500 |

**C13H21NO2S (±0.012 eV)**

| isomer | relative enthalpy (eV) |
| --- | --- |
| CC(=O)N[C@H]1C[C@H]2CS[C@@H]3OCCCC[C@]23C1 | 0.000 |
| CC(=O)N[C@H]1C[C@@H]2CS[C@H]3OCCCC[C@@]23C1 | 0.019 |
| CC(=O)N[C@H]1C[C@@H]2CS[C@@H]3OCCCC[C@]23C1 | 0.366 |
| CC(=O)N[C@H]1C[C@H]2CS[C@H]3OCCCC[C@@]23C1 | 0.397 |

**C4H11FO2Si (±0.008 eV)**

| isomer | relative enthalpy (eV) |
| --- | --- |
| O[C@H](CF)[C@H](O)C[SiH3] | 0.000 |
| O[C@@H](CF)[C@H](O)C[SiH3] | 0.007 |